**Wheel of single atoms of Br and K, K13Br13, calculated**

Start (Å):
K 9.08 3.39 -0.00
Br 7.34 6.06 0.05
K 4.97 8.64 -0.08
Br 1.60 9.50 0.04
K -1.60 9.54 -0.02
Br -4.96 8.73 -0.04
K -7.54 6.23 0.07
Br -8.98 3.37 -0.03
K -10.01 0.09 -0.02
Br -9.10 -3.19 0.05
K -7.52 -6.16 -0.05
Br -4.92 -8.59 -0.05
K -1.71 -9.60 0.02
Br 1.68 -9.40 0.05
K 5.05 -8.57 0.04
Br 7.57 -6.26 0.02
K 8.99 -3.33 0.03
Br -6.65 -0.05 -0.04
K -3.32 0.13 -0.06
Br -0.04 0.08 0.16
K 3.31 -0.03 -0.00
Br 6.63 -0.03 -0.00
K -0.04 -6.72 -0.05
Br -0.02 -3.33 -0.16
K -0.10 3.39 0.01
Br -0.03 6.68 0.02

Relaxed: K13Br13
Energy released: 246 kcal/mol, ±2%

Relaxed positions (Å):
K 4.23 2.50 1.00
Br 2.57 4.97 1.72
K 1.31 7.55 0.42
Br -0.17 10.14 -0.03
K -2.63 8.62 -1.04
Br -5.26 7.08 -1.50
K -3.81 4.47 -1.26
Br -2.81 1.78 0.21
K -5.00 -0.19 1.41
Br -7.42 -1.98 1.65
K -5.79 -4.43 0.96
Br -4.19 -6.98 -0.01
K -2.28 -9.31 0.03
Br 0.28 -7.75 -0.41
K 2.62 -5.86 -1.11
Br 5.23 -4.28 -0.58
K 7.56 -2.49 0.13
Br -3.13 -2.69 0.75
K -0.95 -0.75 -0.41
Br 1.67 0.80 0.33
K 3.45 -1.58 -0.66
Br 6.06 0.12 0.13
K -1.61 -5.15 -0.44
Br 0.83 -3.29 -1.36
K -0.07 3.42 0.90
Br -1.01 5.80 -0.87

Heated to 2200 K, 1.5 ps at each temperature: K12Br12 and KBr